Calculated effects of one substituent (gas phase, 298.15 K, machine-learned potential, ±3 kJ/mol)

Bond dissociation enthalpy:

substituent: molecule; product; bond dissociation enthalpy (kJ/mol)
methoxy: COCOC(=O)C(N)F; COCO[C]=O + N[CH]F; 370.4
aminomethyl: NCCOC(=O)C(N)F; NCCO[C]=O + N[CH]F; 375.2
benzyl: NC(F)C(=O)OCCc1ccccc1; N[CH]F + O=[C]OCCc1ccccc1; 376.6
acetamido: CC(=O)NCOC(=O)C(N)F; CC(=O)NCO[C]=O + N[CH]F; 377.9
hydroxy: NC(F)C(=O)OCO; N[CH]F + O=[C]OCO; 378.3

Hydrolysis of the C(=O)-O bond with O:

substituent: molecule; product; reaction enthalpy (kJ/mol)
hydroxy: O=CCOC(=O)c1cccc(O)c1; O=C(O)c1cccc(O)c1 + O=CCO; 2.3
mercapto: O=CCOC(=O)c1cccc(S)c1; O=C(O)c1cccc(S)c1 + O=CCO; 2.5
fluoro: O=CCOC(=O)c1cccc(F)c1; O=C(O)c1cccc(F)c1 + O=CCO; 2.7
chloro: O=CCOC(=O)c1cccc(Cl)c1; O=C(O)c1cccc(Cl)c1 + O=CCO; 2.8
dimethylamino: CN(C)c1cccc(C(=O)OCC=O)c1; CN(C)c1cccc(C(=O)O)c1 + O=CCO; 3.8